Conformers, calculated (isolated molecules, atoms numbered as in the SMILES, hydrogens last, from a machine-learned potential, ±0.4 kJ/mol):

S[C@@H]1CC[C@@H](Br)C1:

| conformer | shape | ΔE (kJ/mol) |
| --- | --- | --- |
| 1 | H8-S1-C2-C3 -68° | 0.0 |
| 2 | H8-S1-C2-C3 61° | 0.7 |
| 3 | H8-S1-C2-C3 59° | 0.9 |
| 4 | H8-S1-C2-C3 170° | 3.5 |
| 5 | H8-S1-C2-C3 -58° | 3.7 |

O=C/C(=N\O)c1nc(O)cc([N+](=O)[O-])n1:

| conformer | shape | ΔE (kJ/mol) |
| --- | --- | --- |
| 1 | O1-C2-C3-N4 1°; C3-N4-O5-H17 0°; C2-C3-C6-N7 180°; N7-C8-O9-H18 0°; C10-C11-N12-O13 -176°; hydrogen bond O5-H···O1 1.66 Å | 0.0 |
| 2 | O1-C2-C3-N4 164°; C3-N4-O5-H17 179°; C2-C3-C6-N7 -49°; N7-C8-O9-H18 1°; C10-C11-N12-O13 -180° | 15.6 |
| 3 | O1-C2-C3-N4 155°; C3-N4-O5-H17 178°; C2-C3-C6-N7 134°; N7-C8-O9-H18 0°; C10-C11-N12-O13 178° | 15.9 |
| 4 | O1-C2-C3-N4 -158°; C3-N4-O5-H17 -179°; C2-C3-C6-N7 -131°; N7-C8-O9-H18 179°; C10-C11-N12-O13 -179° | 35.2 |

COC(=O)CC[C@@H](CC(C)C)OC(C)=O:

| conformer | shape | ΔE (kJ/mol) |
| --- | --- | --- |
| 1 | C1-O2-C3-O4 -2°; O2-C3-C5-C6 -57°; C3-C5-C6-C7 -48°; C5-C6-C7-C8 -173°; C6-C7-C8-C9 -61° | 0.0 |
| 2 | C1-O2-C3-O4 1°; O2-C3-C5-C6 -155°; C3-C5-C6-C7 84°; C5-C6-C7-C8 -56°; C6-C7-C8-C9 -177° | 1.0 |
| 3 | C1-O2-C3-O4 0°; O2-C3-C5-C6 -176°; C3-C5-C6-C7 -177°; C5-C6-C7-C8 -178°; C6-C7-C8-C9 -61° | 2.8 |
| 4 | C1-O2-C3-O4 -1°; O2-C3-C5-C6 167°; C3-C5-C6-C7 -179°; C5-C6-C7-C8 -62°; C6-C7-C8-C9 -177° | 3.4 |
| 5 | C1-O2-C3-O4 1°; O2-C3-C5-C6 59°; C3-C5-C6-C7 172°; C5-C6-C7-C8 65°; C6-C7-C8-C9 175° | 6.4 |

CN(C)c1ccc2c(F)c[nH]c2c1:

| conformer | shape | ΔE (kJ/mol) |
| --- | --- | --- |
| 1 | C1-N2-C4-C5 32° | 0.0 |
| 2 | C1-N2-C4-C5 3° | 3.4 |

COCCN(C)N=O:

| conformer | shape | ΔE (kJ/mol) |
| --- | --- | --- |
| 1 | C1-O2-C3-C4 178°; O2-C3-C4-N5 -66°; C3-C4-N5-C6 95°; C4-N5-N7-O8 1° | 0.0 |
| 2 | C1-O2-C3-C4 177°; O2-C3-C4-N5 -66°; C3-C4-N5-C6 77°; C4-N5-N7-O8 176° | 1.5 |
| 3 | C1-O2-C3-C4 68°; O2-C3-C4-N5 50°; C3-C4-N5-C6 59°; C4-N5-N7-O8 172° | 7.0 |
| 4 | C1-O2-C3-C4 177°; O2-C3-C4-N5 175°; C3-C4-N5-C6 -74°; C4-N5-N7-O8 -177° | 7.0 |
| 5 | C1-O2-C3-C4 -177°; O2-C3-C4-N5 62°; C3-C4-N5-C6 59°; C4-N5-N7-O8 173° | 7.8 |